# Bond dissociation enthalpies of CP(C)CC(C)(C)c1cc2cscc2nn1 (calculated, gas phase, 298.15 K, machine-learned potential, ±0.03 eV)

| bond | radicals formed | bond dissociation enthalpy (eV) |
| --- | --- | --- |
| C-H | CP(C)CC(C)(C)c1cc2cs[c]c2nn1 + [H] (hydrogen atom) | 5.199 |
| C-H | CP(C)CC(C)(C)c1cc2[c]scc2nn1 + [H] (hydrogen atom) | 5.112 |
| C-H | CP(C)CC(C)(C)c1[c]c2cscc2nn1 + [H] (hydrogen atom) | 4.786 |
| C-H | [CH2]C(C)(CP(C)C)c1cc2cscc2nn1 + [H] (hydrogen atom) | 4.439 |
| C-C | C[C](C)CP(C)C + [c]1cc2cscc2nn1 | 4.336 |
| C-H | [CH2]P(C)CC(C)(C)c1cc2cscc2nn1 + [H] (hydrogen atom) | 4.246 |
| C-H | CP(C)[CH]C(C)(C)c1cc2cscc2nn1 + [H] (hydrogen atom) | 4.197 |
| C-P | C[P]C + [CH2]C(C)(C)c1cc2cscc2nn1 | 3.234 |
| C-P | [CH3] (methyl radical) + C[P]CC(C)(C)c1cc2cscc2nn1 | 3.231 |
| C-C | C[C](CP(C)C)c1cc2cscc2nn1 + [CH3] (methyl radical) | 3.160 |
| C-C | [CH2]P(C)C + C[C](C)c1cc2cscc2nn1 | 3.015 |